# Bond dissociation enthalpies (calculated, gas phase, 298.15 K, machine-learned potential, ±0.02 eV)

## Sc1cscc1S

| bond | radicals formed | bond dissociation enthalpy (eV) |
| --- | --- | --- |
| C-S | [SH] + Sc1[c]csc1 | 3.995 |
| S-H | [S]c1cscc1S + [H] | 3.348 |
| C-H | Sc1[c]scc1S + [H] | 5.129 |

## Cc1cccc(N)c1F

| bond | radicals formed | bond dissociation enthalpy (eV) |
| --- | --- | --- |
| C-C | [CH3] + Nc1ccc[c]c1F | 4.590 |
| C-N | Cc1ccc[c]c1F + [NH2] | 4.594 |
| C-F | Cc1[c]c(N)ccc1 + [F] | 5.511 |
| C-H | [CH2]c1cccc(N)c1F + [H] | 3.911 |
| C-H | Cc1[c]ccc(N)c1F + [H] | 4.934 |
| C-H | Cc1c[c]cc(N)c1F + [H] | 4.903 |
| C-H | Cc1cc[c]c(N)c1F + [H] | 4.930 |
| N-H | Cc1cccc([NH])c1F + [H] | 3.930 |

## Oc1c(S)cccc1S

| bond | radicals formed | bond dissociation enthalpy (eV) |
| --- | --- | --- |
| C-O | [OH] + Sc1[c]c(S)ccc1 | 4.992 |
| C-S | Oc1[c]cccc1S + [SH] | 3.916 |
| O-H | [O]c1c(S)cccc1S + [H] | 3.446 |
| S-H | Oc1c([S])cccc1S + [H] | 3.301 |
| C-H | Oc1c(S)[c]ccc1S + [H] | 4.939 |
| C-H | Oc1c(S)c[c]cc1S + [H] | 4.927 |

## Brc1cnco1

| bond | radicals formed | bond dissociation enthalpy (eV) |
| --- | --- | --- |
| C-Br | [Br] + [c]1cnco1 | 3.742 |
| C-H | Brc1[c]nco1 + [H] | 5.223 |
| C-H | Brc1cn[c]o1 + [H] | 5.170 |

## C#Cc1cnco1

| bond | radicals formed | bond dissociation enthalpy (eV) |
| --- | --- | --- |
| C-C | [C]#C + [c]1cnco1 | 6.396 |
| C-H | [C]#Cc1cnco1 + [H] | 5.555 |
| C-H | C#Cc1[c]nco1 + [H] | 5.190 |
| C-H | C#Cc1cn[c]o1 + [H] | 5.157 |

## C=CCc1cnco1

| bond | radicals formed | bond dissociation enthalpy (eV) |
| --- | --- | --- |
| C-C | [CH]=C + [CH2]c1cnco1 | 3.728 |
| C-C | [CH2]C=C + [c]1cnco1 | 4.279 |
| C-H | [CH]=CCc1cnco1 + [H] | 4.852 |
| C-H | C=[C]Cc1cnco1 + [H] | 4.714 |
| C-H | C=C[CH]c1cnco1 + [H] | 3.429 |
| C-H | C=CCc1[c]nco1 + [H] | 5.166 |
| C-H | C=CCc1cn[c]o1 + [H] | 5.145 |

## C=Cc1cnco1

| bond | radicals formed | bond dissociation enthalpy (eV) |
| --- | --- | --- |
| C-C | [CH]=C + [c]1cnco1 | 5.526 |
| C-H | [CH]=Cc1cnco1 + [H] | 4.893 |
| C-H | C=[C]c1cnco1 + [H] | 4.570 |
| C-H | C=Cc1[c]nco1 + [H] | 5.164 |
| C-H | C=Cc1cn[c]o1 + [H] | 5.155 |

## CC(=O)Nc1cnco1

| bond | radicals formed | bond dissociation enthalpy (eV) |
| --- | --- | --- |
| C-C | [CH3] + O=[C]Nc1cnco1 | 3.908 |
| C-N | C[C]=O + [NH]c1cnco1 | 3.169 |
| C-N | CC([NH])=O + [c]1cnco1 | 5.107 |
| C-H | [CH2]C(=O)Nc1cnco1 + [H] | 4.242 |
| N-H | CC(=O)[N]c1cnco1 + [H] | 3.809 |
| C-H | CC(=O)Nc1[c]nco1 + [H] | 5.267 |
| C-H | CC(=O)Nc1cn[c]o1 + [H] | 5.165 |